## Bonds broken and formed, computed (gas phase, 298.15 K, bond dissociation enthalpies in kJ/mol, machine-learned potential, ±2 kJ/mol)

C#CCOC(=O)C=C + OO (hydrogen peroxide) → C#CCOC(=O)O + C=CO (vinyl alcohol); broken C-C in C#CCOC(=O)C=C 440.7, O-O in OO (hydrogen peroxide) 209.5; formed C-O in C#CCOC(=O)O 467.8, C-O in C=CO (vinyl alcohol) 458.8; ΔH 650.2 - 926.6 = -276.4 kJ/mol